Bond lengths and angles of C[C@@H]1SCC[C@@H]2CCN[C@@H]21, computed (isolated molecules, atoms numbered as in the SMILES, hydrogens last)

| bond | length (Å) |
| --- | --- |
| C1-C2 | 1.521 |
| C2-S3 | 1.814 |
| S3-C4 | 1.807 |
| C4-C5 | 1.519 |
| C5-C6 | 1.529 |
| C6-C7 | 1.529 |
| C7-C8 | 1.550 |
| C8-N9 | 1.476 |
| N9-C10 | 1.463 |
| C10-C2 | 1.522 |
| C10-C6 | 1.538 |
| C1-H11 | 1.090 |
| C1-H12 | 1.089 |
| C1-H13 | 1.088 |
| C2-H14 | 1.093 |
| C4-H15 | 1.093 |
| C4-H16 | 1.089 |
| C5-H17 | 1.093 |
| C5-H18 | 1.093 |
| C6-H19 | 1.093 |
| C7-H20 | 1.090 |
| C7-H21 | 1.090 |
| C8-H22 | 1.089 |
| C8-H23 | 1.089 |
| N9-H24 | 1.014 |
| C10-H25 | 1.098 |

| angle | value (degrees) |
| --- | --- |
| C1-C2-S3 | 108.6 |
| C1-C2-C10 | 112.4 |
| S3-C2-C10 | 112.1 |
| C2-S3-C4 | 97.2 |
| S3-C4-C5 | 111.6 |
| C4-C5-C6 | 113.6 |
| C5-C6-C7 | 110.5 |
| C5-C6-C10 | 113.4 |
| C7-C6-C10 | 100.3 |
| C6-C7-C8 | 103.8 |
| C7-C8-N9 | 107.2 |
| C8-N9-C10 | 106.1 |
| N9-C10-C2 | 113.3 |
| N9-C10-C6 | 105.3 |